Fish of single atoms of S, S15, calculated:

Start (Å):
S 5.46 0.01 0.01
S 3.69 0.93 -0.03
S 2.05 1.72 -0.02
S 0.32 2.56 0.08
S -1.18 1.66 0.02
S -2.66 0.35 -0.04
S -4.25 -0.79 0.00
S -5.54 -1.93 -0.01
S -5.45 0.09 -0.03
S -5.41 1.87 -0.08
S -4.24 0.80 -0.06
S -1.24 -1.69 0.10
S 0.43 -2.56 0.11
S 2.01 -1.69 0.13
S 3.75 -0.94 0.18

Relaxed: S6 and 3 S3
Energy released: 5495 kJ/mol, ±2%

Heated to 2200 K, 1.5 ps at each temperature: 3 S3 and 3 S2


Snake of single atoms of C, Cl and Mg, C2Cl6Mg4:

Start (Å):
Mg (-0.05, -0.02, 0.05); Cl (1.18, 2.02, -0.05); Cl (3.04, 2.98, 0.02); Mg (4.68, 1.63, -0.03); Cl (6.02, -0.39, 0.01); C (7.13, -2.22, 0.05); C (9.15, -3.03, 0.01); Mg (10.45, -1.29, -0.03); Cl (11.82, 0.72, 0.05); Cl (13.07, 2.43, -0.01); Cl (15.19, 2.71, 0.07); Mg (16.52, 1.05, -0.02)

Relaxed: C2Cl6Mg4
Energy released: 23.5 eV, ±2%